A distorted molecule: calculated positions (Å), displacements from the relaxed shape (Å), forces (eV/Å, ±0.009) and work on the way back, half of force times distance (eV); atoms in the order of the SMILES, hydrogens last

## C=CO[C@@H](/C=C\Cl)CC#N

atom x y z dx dy dz Fx Fy Fz work
C1 2.010 -0.167 -1.529 0.000 0.000 0.000 0.063 0.025 -0.048 0.000
C2 1.293 0.953 -1.451 0.000 0.000 0.000 -0.029 0.172 -0.058 0.000
O3 0.090 1.135 -0.840 0.000 0.000 0.000 -0.114 -1.471 -0.299 0.000
C4 -0.466 -0.100 -0.275 0.003 -0.103 -0.081 -0.414 7.863 6.287 0.660
C5 0.246 -0.292 1.088 0.000 0.000 0.000 -0.301 -0.965 -1.246 0.000
C6 0.500 -1.503 1.570 0.000 0.000 0.000 0.086 0.041 0.213 0.000
Cl7 0.068 -2.960 0.744 0.000 0.000 0.000 0.021 -0.002 -0.011 0.000
C8 -1.940 0.339 0.048 0.000 0.000 0.000 0.411 -0.906 -0.675 0.000
C9 -2.108 1.447 0.989 0.000 0.000 0.000 0.495 -0.267 -0.196 0.000
N10 -2.230 2.309 1.748 0.000 0.000 0.000 -0.057 0.052 0.039 0.000
H11 2.942 -0.132 -2.071 0.000 0.000 0.000 -0.003 -0.013 0.018 0.000
H12 1.721 -1.102 -1.076 0.000 0.000 0.000 0.006 -0.008 -0.020 0.000
H13 1.617 1.879 -1.902 0.000 0.000 0.000 0.062 0.028 -0.003 0.000
H14 -0.431 -0.860 -0.862 0.000 0.000 0.000 0.268 -4.693 -3.829 0.000
H15 0.549 0.564 1.678 0.000 0.000 0.000 -0.171 0.113 -0.287 0.000
H16 0.996 -1.677 2.510 0.000 0.000 0.000 -0.015 -0.043 0.063 0.000
H17 -2.406 0.605 -0.900 0.000 0.000 0.000 -0.131 0.037 0.024 0.000
H18 -2.444 -0.540 0.448 0.000 0.000 0.000 -0.177 0.035 0.028 0.000

Sum of the work: 0.660 eV. Energy above the relaxed shape: 0.607 eV